## Calculated conformers of CC(C)[C@@H]1CC[C@H](S(C)(=O)=O)CC1 (gas phase, atoms numbered as in the SMILES, hydrogens last, ±0.004 eV)

| conformer | shape | energy above the lowest (eV) |
| --- | --- | --- |
| 1 | C1-C2-C4-C5 180°; C6-C7-S8-C9 175°; C2 on C4 axial; S8 on C7 equatorial | 0.000 |
| 2 | C1-C2-C4-C5 -57°; C6-C7-S8-C9 -64°; C2 on C4 axial; S8 on C7 equatorial | 0.014 |
| 3 | C1-C2-C4-C5 -75°; C6-C7-S8-C9 175°; C2 on C4 axial; S8 on C7 equatorial | 0.149 |
| 4 | C1-C2-C4-C5 -73°; C6-C7-S8-C9 62°; C2 on C4 axial; S8 on C7 equatorial | 0.149 |
| 5 | C1-C2-C4-C5 -60°; C6-C7-S8-C9 58° | 0.167 |